## Reaction enthalpies from bond strengths (computed, gas phase, 298.15 K, bond dissociation enthalpies in kcal/mol, machine-learned potential, ±0.5 kcal/mol)

C=C(C)C1CCC(=O)N1 + ammonia, N -> C=C(C)N + O=C1CCCN1: ΔH 6.2 kcal/mol
  broken: C-C in C=C(C)C1CCC(=O)N1 93.0, N-H in ammonia, N 107.2
  formed: C-N in C=C(C)N 101.0, C-H in O=C1CCCN1 93.0

CS(=O)(=O)CC(O)Br + ammonia, N -> CS(=O)(=O)CC(N)Br + water, O: ΔH -4.1 kcal/mol
  broken: C-O in CS(=O)(=O)CC(O)Br 96.3, N-H in ammonia, N 107.2
  formed: C-N in CS(=O)(=O)CC(N)Br 89.0, O-H in water, O 118.6

CN(C)c1cncc(F)c1 + hydrogen chloride, Cl -> Fc1cncc(Cl)c1 + dimethylamine, CNC: ΔH 8.9 kcal/mol
  broken: C-N in CN(C)c1cncc(F)c1 95.4, Cl-H in hydrogen chloride, Cl 103.0
  formed: C-Cl in Fc1cncc(Cl)c1 95.7, N-H in dimethylamine, CNC 93.8